Enthalpies of isomers (calculated, isolated molecules, 298.15 K)

C5H9BF3NO4 (±0.6 kcal/mol):

| isomer | ΔH relative to the lowest isomer listed (kcal/mol) |
| --- | --- |
| CO/C(CB(O)O)=N\COC(F)(F)F | 29.4 |
| OB(O)N1C[C@@H](O)C[C@H]1OC(F)(F)F | 0.0 |

C6H9F3O2Si (±0.2 kcal/mol):

| isomer | ΔH relative to the lowest isomer listed (kcal/mol) |
| --- | --- |
| C=C[C@@H](O/C=C\[SiH3])OC(F)(F)F | 0.5 |
| C=C[C@@H](O/C=C/[SiH3])OC(F)(F)F | 0.0 |

C9H11NO (±0.2 kcal/mol):

| isomer | ΔH relative to the lowest isomer listed (kcal/mol) |
| --- | --- |
| OC[C@@H]1N[C@H]1c1ccccc1 | 0.1 |
| OC[C@@H]1N[C@@H]1c1ccccc1 | 0.0 |

C4H6N2O4 (±0.2 kcal/mol):

| isomer | ΔH relative to the lowest isomer listed (kcal/mol) |
| --- | --- |
| C/N=C(/C[N+](=O)[O-])C(=O)O | 2.6 |
| C/N=C(\C[N+](=O)[O-])C(=O)O | 0.0 |

C9H5N5O3 (±0.7 kcal/mol):

| isomer | ΔH relative to the lowest isomer listed (kcal/mol) |
| --- | --- |
| C#Cc1nonc1C(=O)Oc1cnnn1C=C | 115.4 |
| O=C(Oc1ccc2[nH]cnc2c1)c1nnon1 | 30.0 |
| N#Cc1nnc(OC(=O)Nc2cccnc2)o1 | 5.1 |
| O=C(Oc1coc2nccnc12)c1nc[nH]n1 | 0.0 |

C10H18OS (±0.5 kcal/mol):

| isomer | ΔH relative to the lowest isomer listed (kcal/mol) |
| --- | --- |
| C1CC[C@@H]2CCSCC[C@@H]2OC1 | 11.3 |
| C[C@@H](O)[C@@]12CCC[C@]1(C)S[C@@H]2C | 4.1 |
| CCO[C@@H]1CC[C@H]2SCC[C@H]2C1 | 0.0 |

C10H9BrO (±0.5 kcal/mol):

| isomer | ΔH relative to the lowest isomer listed (kcal/mol) |
| --- | --- |
| BrC1=C[C@@H](Oc2ccccc2)C1 | 40.7 |
| Br/C=C/c1cccc([C@@H]2CO2)c1 | 38.1 |
| Brc1cccc(/C=C/[C@@H]2CO2)c1 | 37.6 |
| C=C(Br)/C=C/Oc1ccccc1 | 30.7 |
| C=C(/C=C/Br)Oc1ccccc1 | 30.4 |
| O=C=C(Br)CCc1ccccc1 | 22.6 |
| O=Cc1cccc(/C=C/CBr)c1 | 11.5 |
| CCc1cc2ccc(Br)cc2o1 | 0.0 |

C9H12N4O2S2 (±0.7 kcal/mol):

| isomer | ΔH relative to the lowest isomer listed (kcal/mol) |
| --- | --- |
| Cc1cc(Sc2cnnn2C)c(S(C)(=O)=O)[nH]1 | 56.0 |
| Cc1c(NN)ccc2sc(S(N)(=O)=O)c(N)c12 | 38.6 |
| CS[C@@]1(C(=O)NC(N)=O)NCNc2cscc21 | 0.0 |